Geometry, calculated (gas phase, Å, at the energy minimum)

COC(=O)[C@@H]1CC[C@@H](C(F)F)C1, C8H12F2O2

Rotational constants (GHz): 2.478, 0.454, 0.439

24
COC(=O)[C@@H]1CC[C@@H](C(F)F)C1
H 1.16 -1.50 -0.12
F -1.22 -3.10 -2.10
H 2.88 2.86 2.25
C -0.33 -0.68 1.22
C -0.66 -1.00 -1.18
H 0.03 -0.86 -2.01
O 1.32 1.89 1.43
H -2.34 -1.50 -2.48
H 0.39 -0.67 2.04
H -1.10 1.37 1.22
H -2.31 0.26 -0.53
H 3.33 1.71 0.96
C 2.62 2.47 1.27
H -1.29 -1.01 1.62
H -0.15 -2.62 0.22
H -1.10 1.13 -1.49
C -0.53 0.70 0.57
O 1.40 1.32 -0.74
C -1.24 0.36 -0.73
C 0.82 1.33 0.32
C 0.08 -1.57 0.05
H 2.59 3.26 0.53
C -1.75 -1.92 -1.67
F -2.61 -2.23 -0.65

COC(=O)[C@@H]1CC[C@H](C(F)F)C1, C8H12F2O2

Rotational constants (GHz): 1.713, 0.534, 0.495

24
COC(=O)[C@@H]1CC[C@H](C(F)F)C1
O -0.89 -1.16 0.91
H 1.91 -0.63 -1.69
O 0.56 -0.49 2.49
F -2.16 0.56 -2.83
H -1.20 1.29 -0.31
H 0.09 -0.79 4.43
H -0.60 -2.00 3.32
C -0.03 0.35 -1.86
H -1.31 -0.38 3.39
H 2.16 -0.28 0.64
H -1.82 -0.81 -1.41
C -1.31 -0.34 -2.25
C 0.91 1.43 0.09
H 1.79 1.88 -0.37
C 0.16 -0.65 1.22
C 0.96 -0.62 -1.17
C -0.28 1.49 -0.86
F -1.06 -1.30 -3.19
C -0.38 -0.95 3.47
H 0.74 1.94 1.04
H 0.59 -1.65 -1.16
C 1.17 -0.08 0.25
H 0.41 0.73 -2.78
H -0.39 2.45 -1.35

C=C(C(C)C)N1CC[C@@H](O[C@H]2C[C@H](N)C2)SC1, C13H24N2OS

Rotational constants (GHz): 1.271, 0.176, 0.168

41
C=C(C(C)C)N1CC[C@@H](O[C@H]2C[C@H](N)C2)SC1
H -1.49 3.15 -3.22
H -2.40 1.36 -5.36
C 0.47 -1.39 3.57
H 1.93 -2.99 3.83
H 0.24 2.57 -5.07
H -1.37 -0.86 1.95
C -1.68 2.09 -3.36
C 2.56 -0.66 2.39
C -0.64 1.08 -2.87
H -0.88 -0.97 5.21
C 1.37 -2.27 4.43
H -1.62 -1.62 -0.37
H -0.99 0.20 3.90
H 1.93 1.52 1.15
H 3.10 -0.16 1.61
N 0.42 0.20 1.69
H -0.01 -2.08 0.21
C -0.84 -0.33 1.16
H 0.39 0.23 4.99
H -0.33 1.88 -6.43
H -0.02 -0.20 -4.65
C -0.31 -0.42 4.47
H -0.24 -2.05 3.08
O -0.95 0.49 -1.63
S 1.62 0.18 -0.80
C 1.06 1.04 0.72
C -0.03 -0.50 -1.23
C -1.49 1.52 -4.79
H 0.35 1.80 0.41
H 2.08 -1.67 5.00
H -1.64 -0.51 -3.96
H 3.15 -1.22 3.10
H -1.46 0.53 0.88
H -2.66 1.83 -2.96
H 0.37 1.50 -2.83
H 0.76 -2.83 5.14
C -0.65 -1.23 -0.05
C -0.87 0.25 -4.15
C 1.22 -0.63 2.49
N -0.61 2.36 -5.58
H 0.17 -1.19 -2.05

CP(C)/N=C/C=C\Cl, C5H9ClNP

Rotational constants (GHz): 3.354, 0.554, 0.499

17
CP(C)/N=C/C=C\Cl
H -0.77 -1.81 0.59
C 0.02 -1.67 1.33
H 0.98 -0.64 -0.89
C 1.12 0.77 -3.22
H 0.95 -2.08 0.95
Cl 1.61 -0.85 -3.54
H 0.43 2.24 -1.93
H -1.73 0.00 3.20
C 0.72 1.21 -2.02
H -2.21 0.15 1.50
C 0.65 0.40 -0.81
H -1.61 1.56 2.38
C -1.51 0.49 2.25
H -0.24 -2.21 2.24
H 1.15 1.41 -4.09
P 0.22 0.10 1.78
N 0.23 0.93 0.28